Molecules in contact, computed (isolated molecules, best geometry found, against the relaxed molecules far apart, ±0.1 kcal/mol):

pair: interaction energy (kcal/mol); closest contact
toluene (Cc1ccccc1) with dimethyl sulfoxide (CS(C)=O): -6.0; H···O 2.41 Å